## Calculated conformers (gas phase, atoms numbered as in the SMILES, hydrogens last, ±0.4 kJ/mol)

### CC[C@]12CCCCC[C@@H]1[C@@H](C(C)C)CC2

conformer: shape, energy above the lowest (kJ/mol)
1: C1-C2-C3-C4 -58°; C9-C10-C11-C12 58°, 0.0
2: C1-C2-C3-C4 -72°; C9-C10-C11-C12 -168°, 1.6
3: C1-C2-C3-C4 -65°; C9-C10-C11-C12 -172°, 3.3
4: C1-C2-C3-C4 -73°; C9-C10-C11-C12 64°, 5.5
5: C1-C2-C3-C4 -65°; C9-C10-C11-C12 59°, 6.6

### CC(=O)N[C@H]1C[C@@H]1N

1: C1-C2-N4-C5 -175°; C2-N4-C5-C6 -140°; C6-C7-N8-H17 89°, 0.0
2: C1-C2-N4-C5 10°; C2-N4-C5-C6 -148°; C6-C7-N8-H17 -159°, 5.8
3: C1-C2-N4-C5 174°; C2-N4-C5-C6 71°; C6-C7-N8-H17 81°, 7.3
4: C1-C2-N4-C5 -9°; C2-N4-C5-C6 78°; C6-C7-N8-H17 82°, 8.0
5: C1-C2-N4-C5 -174°; C2-N4-C5-C6 -143°; C6-C7-N8-H17 -25°, 8.4

### C[C@](N)(C#N)c1ccncc1

1: C1-C2-N3-H15 -178°; C1-C2-C6-C7 -81°, 0.0
2: C1-C2-N3-H15 175°; C1-C2-C6-C7 -67°, 10.7

### CSCNC(=O)OCC1CC1

1: C1-S2-C3-N4 64°; S2-C3-N4-C5 -98°; C3-N4-C5-O6 -15°; N4-C5-O7-C8 -178°; C5-O7-C8-C9 75°, 0.0
2: C1-S2-C3-N4 -64°; S2-C3-N4-C5 101°; C3-N4-C5-O6 12°; N4-C5-O7-C8 -174°; C5-O7-C8-C9 93°, 0.1
3: C1-S2-C3-N4 65°; S2-C3-N4-C5 -100°; C3-N4-C5-O6 -13°; N4-C5-O7-C8 176°; C5-O7-C8-C9 174°, 2.3
4: C1-S2-C3-N4 -65°; S2-C3-N4-C5 101°; C3-N4-C5-O6 12°; N4-C5-O7-C8 -178°; C5-O7-C8-C9 -177°, 2.3
5: C1-S2-C3-N4 64°; S2-C3-N4-C5 -97°; C3-N4-C5-O6 165°; N4-C5-O7-C8 178°; C5-O7-C8-C9 -78°, 5.5

### O=[N+]([O-])c1cc(O)[nH]n1

1: O1-N2-C4-C5 0°; C5-C6-O7-H11 -1°, 0.0
2: O1-N2-C4-C5 179°; C5-C6-O7-H11 -177°, 13.0

### C#C[C@H]1CCC[C@H]1C[C@@H]1CC[C@@](F)(Br)C[C@@H]1Cl

1: C6-C7-C8-C9 -62°; C7-C8-C9-C10 -55°; C8 on C9 axial; F13 on C12 equatorial; Br14 on C12 axial; Cl17 on C16 equatorial, 0.0
2: C6-C7-C8-C9 -57°; C7-C8-C9-C10 -64°; C8 on C9 equatorial; F13 on C12 axial; Br14 on C12 equatorial; Cl17 on C16 axial, 2.4
3: C6-C7-C8-C9 -65°; C7-C8-C9-C10 -65°; C8 on C9 equatorial; F13 on C12 axial; Br14 on C12 equatorial; Cl17 on C16 axial, 7.4
4: C6-C7-C8-C9 60°; C7-C8-C9-C10 -93°; C8 on C9 equatorial; F13 on C12 axial; Br14 on C12 equatorial; Cl17 on C16 axial, 15.4
5: C6-C7-C8-C9 -59°; C7-C8-C9-C10 -60°, 16.3